**Bond dissociation enthalpies (calculated, gas phase, 298.15 K, some bonds left out, ±0.4 kcal/mol)**

NC(=S)NCC(=O)O

bond	radicals formed	bond dissociation enthalpy (kcal/mol)
C-O	NC(=S)NC[C]=O + hydroxyl radical, [OH]	111.2
N-H	NC(=S)[N]CC(=O)O + hydrogen atom, [H]	100.4
N-H	[NH]C(=S)NCC(=O)O + hydrogen atom, [H]	97.3
C-N	amino radical, [NH2] + O=C(O)CN[C]=S	93.4
C-N	N[C]=S + [NH]CC(=O)O	92.3
C-C	[CH2]NC(N)=S + O=[C]O	85.3
C-H	NC(=S)N[CH]C(=O)O + hydrogen atom, [H]	84.2
C-N	[NH]C(N)=S + [CH2]C(=O)O	76.8

NC(=S)NCCO

bond	radicals formed	bond dissociation enthalpy (kcal/mol)
O-H	NC(=S)NCC[O] + hydrogen atom, [H]	104.8
N-H	NC(=S)[N]CCO + hydrogen atom, [H]	97.3
N-H	[NH]C(=S)NCCO + hydrogen atom, [H]	97.3
C-O	[CH2]CNC(N)=S + hydroxyl radical, [OH]	96.3
C-H	NC(=S)N[CH]CO + hydrogen atom, [H]	92.8
C-N	amino radical, [NH2] + OCCN[C]=S	92.8
C-H	NC(=S)NC[CH]O + hydrogen atom, [H]	92.4
C-N	N[C]=S + [NH]CCO	91.4
C-N	[NH]C(N)=S + [CH2]CO	82.1
C-C	[CH2]NC(N)=S + [CH2]O	80.6

NC(=S)NCCl

bond	radicals formed	bond dissociation enthalpy (kcal/mol)
N-H	NC(=S)[N]CCl + hydrogen atom, [H]	99.1
N-H	[NH]C(=S)NCCl + hydrogen atom, [H]	96.8
C-H	NC(=S)N[CH]Cl + hydrogen atom, [H]	95.4
C-N	amino radical, [NH2] + S=[C]NCCl	94.6
C-N	N[C]=S + [NH]CCl	91.2
C-N	[NH]C(N)=S + [CH2]Cl	79.3
C-Cl	[CH2]NC(N)=S + chlorine atom, [Cl]	77.1

NC(=S)NCF

bond	radicals formed	bond dissociation enthalpy (kcal/mol)
C-F	[CH2]NC(N)=S + fluorine atom, [F]	108.3
N-H	NC(=S)[N]CF + hydrogen atom, [H]	99.6
C-H	NC(=S)N[CH]F + hydrogen atom, [H]	98.3
N-H	[NH]C(=S)NCF + hydrogen atom, [H]	97.3
C-N	amino radical, [NH2] + FCN[C]=S	94.8
C-N	N[C]=S + [NH]CF	90.8
C-N	[NH]C(N)=S + [CH2]F	85.6

NC(=S)NCO

bond	radicals formed	bond dissociation enthalpy (kcal/mol)
O-H	NC(=S)NC[O] + hydrogen atom, [H]	108.5
N-H	NC(=S)[N]CO + hydrogen atom, [H]	100.4
N-H	[NH]C(=S)NCO + hydrogen atom, [H]	96.8
C-H	NC(=S)N[CH]O + hydrogen atom, [H]	96.6
C-N	amino radical, [NH2] + OCN[C]=S	94.9
C-N	N[C]=S + [NH]CO	93.7
C-O	[CH2]NC(N)=S + hydroxyl radical, [OH]	92.7
C-N	[NH]C(N)=S + [CH2]O	83.5

NC(=S)N[N+](=O)[O-]

bond	radicals formed	bond dissociation enthalpy (kcal/mol)
N-H	[NH]C(=S)N[N+](=O)[O-] + hydrogen atom, [H]	99.1
C-N	amino radical, [NH2] + O=[N+]([O-])N[C]=S	97.3
C-N	N[C]=S + [NH][N+](=O)[O-]	89.6
N-H	NC(=S)[N][N+](=O)[O-] + hydrogen atom, [H]	88.5
N-N	[NH]C(N)=S + O=[N+][O-]	37.9

NC(=S)N[SiH3]

bond	radicals formed	bond dissociation enthalpy (kcal/mol)
C-N	N[C]=S + [NH][SiH3]	100.7
N-H	[NH]C(=S)N[SiH3] + hydrogen atom, [H]	97.2
N-H	NC(=S)[N][SiH3] + hydrogen atom, [H]	96.8
N-Si	[NH]C(N)=S + [SiH3]	96.2
C-N	amino radical, [NH2] + [SiH3]N[C]=S	95.5
Si-H	NC(=S)N[SiH2] + hydrogen atom, [H]	91.2

NC(N)=S

bond	radicals formed	bond dissociation enthalpy (kcal/mol)
N-H	[NH]C(N)=S + hydrogen atom, [H]	96.3
C-N	amino radical, [NH2] + N[C]=S	93.4